Distorted molecules, calculated positions (Å) and forces (kcal/mol/Å, ±0.2). Atoms in the order of the SMILES, hydrogens last

**C[S@@](=O)C(=S)COC(F)(F)F**

Energy above the relaxed shape: 16.3 kcal/mol

{"atoms": ["C", "S", "O", "C", "S", "C", "O", "C", "F", "F", "F", "H", "H", "H", "H", "H"],
 "positions": [[-2.633, -0.306, 0.14], [-1.819, 0.979, -0.827], [-1.555, 2.108, 0.091], [-0.26, 0.064, -1.029], [-0.187, -1.25, -1.949], [0.87, 0.762, -0.323], [2.105, 0.077, -0.472], [2.466, -0.676, 0.578], [1.512, -1.542, 0.943], [3.547, -1.35, 0.25], [2.708, -0.028, 1.53], [-3.613, 0.094, 0.393], [-2.052, -0.488, 1.041], [-2.725, -1.201, -0.468], [0.61, 0.913, 0.725], [0.996, 1.754, -0.754]],
 "forces": [[-0.5, 0.5, 0.3], [0.0, -1.2, -0.5], [0.1, 0.8, 0.7], [-0.7, -0.4, -0.4], [-0.1, 0.9, 0.4], [4.4, -2.8, -1.5], [-9.9, 3.5, -25.3], [-37.3, -97.7, -143.0], [-16.6, -20.7, -8.0], [12.1, -18.7, -18.0], [49.7, 135.6, 195.2], [0.1, 0.0, 0.0], [0.1, 0.0, -0.1], [0.0, -0.4, -0.4], [-1.0, 0.3, 0.6], [-0.3, 0.3, -0.1]]}

**COc1ccc(CO[N+](=O)[O-])cc1**

Energy above the relaxed shape: 48.7 kcal/mol

{"atoms": ["C", "O", "C", "C", "C", "C", "C", "O", "N", "O", "O", "C", "C", "H", "H", "H", "H", "H", "H", "H", "H", "H"],
 "positions": [[-2.951, -2.437, 0.439], [-1.52, -2.548, 0.487], [-0.778, -1.445, 0.486], [-1.295, -0.141, 0.314], [-0.385, 1.008, 0.261], [0.983, 0.684, 0.303], [1.88, 1.841, 0.238], [2.665, 1.902, -0.961], [1.903, 2.372, -2.013], [2.441, 2.368, -3.093], [0.723, 2.917, -1.691], [1.418, -0.66, 0.463], [0.499, -1.662, 0.529], [-3.315, -1.897, -0.535], [-3.315, -1.752, 1.305], [-3.395, -3.384, 0.522], [-2.44, -0.016, 0.251], [-0.74, 1.879, 0.169], [2.703, 1.731, 1.021], [1.427, 2.838, 0.477], [2.521, -0.755, 0.507], [0.985, -2.734, 0.628]],
 "forces": [[-0.8, 92.7, -5.1], [-49.7, -35.0, 1.6], [-112.3, 50.4, -21.8], [-15.7, 34.9, 5.3], [31.6, -234.9, 17.2], [-38.7, 4.3, 3.8], [51.6, 20.4, 59.3], [-10.3, 2.8, -15.2], [-74.1, 64.3, 0.8], [-17.5, -7.2, 29.8], [98.2, -51.1, -35.9], [26.1, 67.3, -8.1], [163.1, -86.6, 15.2], [18.1, -26.3, 36.3], [12.5, -28.6, -29.2], [-4.0, -29.5, 1.5], [50.3, 0.6, 2.4], [-54.9, 151.4, -17.2], [-18.5, 0.7, -23.7], [3.4, -25.8, -13.2], [-21.0, -13.2, 0.1], [-37.4, 48.4, -4.1]]}

**C=CC[C@@](O)(C#N)C(C)(C)C**

Energy above the relaxed shape: 5.6 kcal/mol

{"atoms": ["C", "C", "C", "C", "O", "C", "N", "C", "C", "C", "C", "H", "H", "H", "H", "H", "H", "H", "H", "H", "H", "H", "H", "H", "H", "H"],
 "positions": [[1.095, 0.641, 3.37], [0.824, 1.247, 2.213], [0.988, 0.592, 0.876], [-0.379, 0.223, 0.267], [-1.071, -0.65, 1.137], [-1.16, 1.483, 0.122], [-1.74, 2.48, 0.033], [-0.291, -0.479, -1.116], [0.497, -1.781, -0.988], [0.472, 0.447, -2.117], [-1.708, -0.799, -1.595], [0.94, 1.143, 4.315], [1.497, -0.364, 3.398], [0.425, 2.255, 2.218], [1.56, -0.328, 0.981], [1.515, 1.259, 0.195], [-0.956, -0.32, 2.035], [1.545, -1.606, -0.752], [0.462, -2.307, -1.942], [0.067, -2.427, -0.225], [0.37, -0.056, -3.113], [-0.128, 1.388, -2.233], [1.431, 0.622, -1.888], [-2.219, -1.455, -0.893], [-1.656, -1.299, -2.563], [-2.3, 0.108, -1.715]],
 "forces": [[-0.1, 0.5, 0.4], [0.3, -0.3, 0.1], [-0.9, 0.4, 0.2], [-0.5, -0.9, 0.5], [-0.2, 0.1, 0.6], [0.2, -0.3, -0.2], [-0.1, 0.0, 0.0], [17.9, 7.1, -0.3], [-1.0, -1.7, 1.2], [-128.4, -19.3, -38.0], [4.4, 4.2, -5.4], [0.1, -0.3, -0.4], [-0.1, -0.1, -0.2], [0.0, 0.0, 0.0], [0.3, -0.4, 0.1], [0.2, 0.2, 0.1], [-0.1, 0.0, 0.1], [0.1, 0.0, 0.2], [0.0, 0.0, 0.1], [0.2, -0.6, 0.2], [10.3, 9.1, 16.5], [18.5, -12.1, 3.8], [78.5, 13.7, 19.6], [1.3, 0.3, 0.4], [-0.3, 0.2, 0.4], [-0.4, 0.1, 0.0]]}